Conformers, calculated (gas phase, atoms numbered as in the SMILES, hydrogens last, from a machine-learned potential, ±0.004 eV)

**CN(C)[C@H]1C[C@H](C#N)CCC1=O**

conformer,shape,energy above the lowest (eV)
1,C1-N2-C4-C5 -179°,0.000
2,C1-N2-C4-C5 -65°,0.052
3,C1-N2-C4-C5 74°,0.101
4,C1-N2-C4-C5 -178°,0.184
5,C1-N2-C4-C5 -69°,0.228

**CC#CC(=O)CC(=O)C(=O)O**

conformer,shape,energy above the lowest (eV)
1,C3-C4-C6-C7 169°; C4-C6-C7-O8 110°; C6-C7-C9-O10 -7°; C7-C9-O11-H17 0°; hydrogen bond O11-H···O8 2.06 Å,0.000
2,C3-C4-C6-C7 26°; C4-C6-C7-O8 -119°; C6-C7-C9-O10 3°; C7-C9-O11-H17 -1°; hydrogen bond O11-H···O8 2.04 Å,0.045
3,C3-C4-C6-C7 -70°; C4-C6-C7-O8 -9°; C6-C7-C9-O10 -2°; C7-C9-O11-H17 0°; hydrogen bond O11-H···O8 2.03 Å,0.055
4,C3-C4-C6-C7 -72°; C4-C6-C7-O8 -7°; C6-C7-C9-O10 -2°; C7-C9-O11-H17 0°; hydrogen bond O11-H···O8 2.03 Å,0.055
5,C3-C4-C6-C7 173°; C4-C6-C7-O8 118°; C6-C7-C9-O10 -19°; C7-C9-O11-H17 180°,0.090

**C[S@](=O)C[C@](N)(Cl)C#N**

conformer,shape,energy above the lowest (eV)
1,C1-S2-C4-C5 90°; S2-C4-C5-N6 57°; C4-C5-N6-H15 -57°; hydrogen bond N6-H···O3 1.96 Å,0.000
2,C1-S2-C4-C5 169°; S2-C4-C5-N6 -71°; C4-C5-N6-H15 170°; hydrogen bond N6-H···O3 2.03 Å,0.007
3,C1-S2-C4-C5 -154°; S2-C4-C5-N6 62°; C4-C5-N6-H15 -62°,0.107
4,C1-S2-C4-C5 -107°; S2-C4-C5-N6 -176°; C4-C5-N6-H15 -59°,0.126
5,C1-S2-C4-C5 170°; S2-C4-C5-N6 -67°; C4-C5-N6-H15 -67°; hydrogen bond N6-H···O3 2.13 Å,0.135